Cube of single atoms of S, S19, computed

Start (Å):
S 0.03 0.12 0.01
S 1.76 0.13 -0.04
S 3.61 0.05 -0.09
S 3.81 1.71 0.00
S 3.84 3.35 0.02
S 2.36 3.79 -0.02
S 0.54 3.82 0.04
S -0.06 2.56 0.01
S 0.02 -0.00 2.78
S 2.66 -0.03 3.81
S 3.79 0.61 3.81
S 3.79 2.48 3.72
S 3.48 3.65 3.78
S 1.50 3.76 3.76
S 0.06 3.65 3.85
S 0.02 1.82 3.77
S 3.83 -0.05 1.89
S 3.75 3.81 1.88
S 0.01 3.64 1.87

Relaxed: S19
Energy released: 2493 kcal/mol, ±2%

Relaxed positions (Å):
S (-0.83, -0.57, 1.42); S (0.80, -0.49, 2.42); S (3.53, 1.06, 0.68); S (4.26, 2.91, 1.22); S (4.92, 3.76, -0.53); S (2.07, 4.09, -2.15); S (0.38, 4.13, -1.01); S (0.51, 2.52, 0.28); S (-2.31, 0.68, 2.47); S (4.82, -0.85, 3.01); S (5.95, 0.39, 4.13); S (4.59, 1.99, 4.69); S (2.79, 1.36, 4.56); S (-0.24, 4.52, 4.68); S (-0.79, 3.59, 3.09); S (-1.27, 1.59, 3.88); S (5.05, -0.25, 1.05); S (3.51, 5.12, -1.10); S (1.07, 3.30, 2.07)

Heated to 2200 K, 1.5 ps at each temperature: 2 S4, S3 and 4 S2

* * *

House of single atoms of C, C16

Start (Å):
C (-2.98, 0.04, 0.03); C (-1.52, 0.00, -0.04); C (-0.02, 0.04, -0.02); C (1.18, -0.03, -0.04); C (2.66, -0.04, 0.02); C (2.88, 1.02, -0.09); C (2.83, 2.41, -0.13); C (2.97, 3.74, -0.04); C (2.04, 4.76, 0.03); C (1.15, 5.73, -0.01); C (0.13, 6.70, -0.07); C (-0.89, 6.01, -0.01); C (-1.80, 5.03, 0.00); C (-2.76, 4.10, -0.05); C (-2.97, 2.74, -0.05); C (-2.96, 1.25, -0.04)

Relaxed: C16
Energy released: 995 kJ/mol, ±2%

* * *

Ladder of single atoms of Cl, Na and O, Na5Cl5O6

Start (Å):
O -0.06 0.01 -0.11
Cl 0.01 3.71 0.05
O -0.13 5.49 -0.07
Na -0.01 7.28 -0.05
Cl -0.08 9.20 0.03
O -0.02 11.01 -0.10
Na 3.88 0.03 -0.00
Cl 3.82 1.72 0.10
O 3.84 3.54 -0.10
Na 3.77 5.57 0.06
Cl 3.83 7.29 0.11
O 3.83 9.17 0.10
Na 3.89 10.96 0.01
Cl 1.93 2.14 -0.02
O 1.91 5.76 0.06
Na 1.90 9.29 0.00

Relaxed: Na5Cl5O6
Energy released: 26.1 eV, ±2%

Relaxed positions (Å):
O 0.57 2.37 0.11
Cl -0.71 4.24 -0.41
O -1.40 5.65 -0.66
Na 0.52 7.02 -0.59
Cl 0.67 9.58 0.72
O 1.52 9.04 -0.64
Na 1.96 0.70 -0.43
Cl 4.24 1.52 0.85
O 3.67 2.05 -0.66
Na 2.49 3.72 0.30
Cl 5.94 10.43 0.40
O 4.45 9.79 0.01
Na 2.79 10.87 -0.72
Cl -0.18 1.36 1.23
O 2.34 5.95 0.20
Na 3.44 7.90 0.36

Heated to 2200 K, 1.5 ps at each temperature: Na4Cl4O3, NaClO and O2 (oxygen)